**Calculated bond lengths and angles (isolated molecules, atoms numbered as in the SMILES, hydrogens last)**

C#CC/C(O)=C\C=C:

bond,length (Å)
C1#C2,1.205
C2-C3,1.463
C3-C4,1.509
C4-O5,1.363
C4=C6,1.341
C6-C7,1.448
C7=C8,1.340
C1-H9,1.062
C3-H10,1.093
C3-H11,1.087
O5-H12,0.964
C6-H13,1.083
C7-H14,1.083
C8-H15,1.079
C8-H16,1.082

angle,value (degrees)
C1-C2-C3,176.4
C2-C3-C4,111.6
C3-C4-O5,115.6
C3-C4-C6,125.4
O5-C4-C6,118.9
C4-C6-C7,125.7
C6-C7-C8,123.4

C#CC/C(O)=C/C=O:

bond,length (Å)
C1#C2,1.204
C2-C3,1.457
C3-C4,1.501
C4-O5,1.324
C4=C6,1.360
C6-C7,1.437
C7=O8,1.235
C1-H9,1.062
C3-H10,1.092
C3-H11,1.092
O5-H12,0.993
C6-H13,1.077
C7-H14,1.097

angle,value (degrees)
C1-C2-C3,179.8
C2-C3-C4,114.7
C3-C4-O5,111.9
C3-C4-C6,125.4
O5-C4-C6,122.8
C4-C6-C7,119.7
C6-C7-O8,123.8

C#CC/C(O)=C\Cl:

bond,length (Å)
C1#C2,1.205
C2-C3,1.462
C3-C4,1.507
C4-O5,1.361
C4=C6,1.333
C6-Cl7,1.724
C1-H8,1.062
C3-H9,1.088
C3-H10,1.093
O5-H11,0.964
C6-H12,1.077

angle,value (degrees)
C1-C2-C3,175.9
C2-C3-C4,111.2
C3-C4-O5,117.1
C3-C4-C6,124.6
O5-C4-C6,118.2
C4-C6-Cl7,122.4